**Computed reaction enthalpies from bond strengths (gas phase, 298.15 K, bond dissociation enthalpies in kJ/mol, ±3 kJ/mol)**

CCc1cccc(C(=O)NCSC)c1 + F → CCc1cccc(C(=O)NCF)c1 + CS
Broken: C-S in CCc1cccc(C(=O)NCSC)c1 281.5, F-H in F 570.3
Formed: C-F in CCc1cccc(C(=O)NCF)c1 451.4, S-H in CS 360.3
ΔH = 851.8 - 811.7 = 40.1 kJ/mol